**Calculated vibrations of C[S@](=O)[C@H]1C(=O)NC(=O)[C@@H]1CCl, C6H8ClNO3S (isolated molecules, harmonic)**

Harmonic vibrations (cm^-1): 28, 74, 84, 113, 140, 144, 189, 235, 248, 271, 330, 387, 422, 479, 550, 594, 621, 652, 657, 684, 707, 758, 815, 888, 920, 953, 966, 973, 1040, 1107, 1116, 1176, 1194, 1208, 1244, 1308, 1320, 1334, 1346, 1375, 1382, 1459, 1475, 1483, 1801, 1845, 3044, 3045, 3101, 3104, 3151, 3160, 3173, 3620
Zero-point energy: 3.936 eV
Entropy at 298.15 K (vibrations below 60 cm^-1 counted as 60): 460.5 J/(mol K)
Rotational constants (GHz): 0.974, 0.577, 0.499